Calculated proton affinities (gas phase, 298.15 K, ±0.5 kcal/mol)

CSC=NCS:

| ion formed | atom | proton affinity (kcal/mol) |
| --- | --- | --- |
| CSC=[NH+]CS | N | 221.8 |
| CSC=NC[SH2+] | S | 192.9 |
| C[SH+]C=NCS | S | 189.5 |

CSCN=CC(N)=O:

| ion formed | atom | proton affinity (kcal/mol) |
| --- | --- | --- |
| CSC[NH+]=CC(N)=O | N | 214.8 |
| CSCN=CC(N)=[OH+] | O | 209.0 |
| C[SH+]CN=CC(N)=O | S | 201.8 |

CSCN=CS(C)(=O)=O:

| ion formed | atom | proton affinity (kcal/mol) |
| --- | --- | --- |
| CSC[NH+]=CS(C)(=O)=O | N | 208.0 |
| C[SH+]CN=CS(C)(=O)=O | S | 197.7 |
| CSCN=CS(C)(=O)=[OH+] | O | 193.2 |

ClCC=NCCl:

| ion formed | atom | proton affinity (kcal/mol) |
| --- | --- | --- |
| ClCC=[NH+]CCl | N | 211.7 |

ClCN=CBr:

| ion formed | atom | proton affinity (kcal/mol) |
| --- | --- | --- |
| ClC[NH+]=CBr | N | 201.1 |

FC(F)(F)OCN=CS:

| ion formed | atom | proton affinity (kcal/mol) |
| --- | --- | --- |
| FC(F)(F)OC[NH+]=CS | N | 208.9 |
| FC(F)(F)OCN=C[SH2+] | S | 173.5 |

FCC=NCC(F)F:

| ion formed | atom | proton affinity (kcal/mol) |
| --- | --- | --- |
| FCC=[NH+]CC(F)F | N | 213.4 |